Conformers (computed, gas phase, atoms numbered as in the SMILES, hydrogens last, from a machine-learned potential, ±0.4 kJ/mol)

CC(=O)c1c(OC(F)(F)F)nsc1/C=C/[C@@H]1CCc2c[nH]nc2C1

conformer,shape,relative energy (kJ/mol)
1,C1-C2-C4-C5 11°; C4-C5-O6-C7 -176°; C5-O6-C7-F8 60°; S12-C13-C14-C15 31°; C14-C15-C16-C17 124°,0.0
2,C1-C2-C4-C5 -5°; C4-C5-O6-C7 -179°; C5-O6-C7-F8 61°; S12-C13-C14-C15 -28°; C14-C15-C16-C17 120°,0.3
3,C1-C2-C4-C5 -18°; C4-C5-O6-C7 -176°; C5-O6-C7-F8 61°; S12-C13-C14-C15 -3°; C14-C15-C16-C17 5°,0.5
4,C1-C2-C4-C5 14°; C4-C5-O6-C7 178°; C5-O6-C7-F8 62°; S12-C13-C14-C15 -9°; C14-C15-C16-C17 -108°,0.6
5,C1-C2-C4-C5 5°; C4-C5-O6-C7 -179°; C5-O6-C7-F8 179°; S12-C13-C14-C15 -28°; C14-C15-C16-C17 -112°,0.8

CC(=O)c1c(OC(F)(F)F)nsc1/C=C\[C@@H]1CCc2c[nH]nc2C1

conformer,shape,relative energy (kJ/mol)
1,C1-C2-C4-C5 0°; C4-C5-O6-C7 -175°; C5-O6-C7-F8 59°; S12-C13-C14-C15 -44°; C14-C15-C16-C17 -131°,0.0
2,C1-C2-C4-C5 -8°; C4-C5-O6-C7 180°; C5-O6-C7-F8 62°; S12-C13-C14-C15 -33°; C14-C15-C16-C17 -135°,4.4
3,C1-C2-C4-C5 -3°; C4-C5-O6-C7 -178°; C5-O6-C7-F8 179°; S12-C13-C14-C15 -44°; C14-C15-C16-C17 -125°,4.8
4,C1-C2-C4-C5 3°; C4-C5-O6-C7 178°; C5-O6-C7-F8 62°; S12-C13-C14-C15 -53°; C14-C15-C16-C17 -117°,5.3
5,C1-C2-C4-C5 -9°; C4-C5-O6-C7 177°; C5-O6-C7-F8 63°; S12-C13-C14-C15 78°; C14-C15-C16-C17 129°,8.6

CC(=O)c1c(OCC2SCCCS2)ccnc1N(C)C

conformer,shape,relative energy (kJ/mol)
1,C1-C2-C4-C5 89°; C4-C5-O6-C7 -167°; C5-O6-C7-C8 72°; O6-C7-C8-S9 63°; N16-C17-N18-C19 114°; C7 on C8 equatorial,0.0
2,C1-C2-C4-C5 -96°; C4-C5-O6-C7 -88°; C5-O6-C7-C8 178°; O6-C7-C8-S9 -60°; N16-C17-N18-C19 13°; C7 on C8 axial,3.2
3,C1-C2-C4-C5 101°; C4-C5-O6-C7 -179°; C5-O6-C7-C8 -177°; O6-C7-C8-S9 66°; N16-C17-N18-C19 118°; C7 on C8 equatorial,5.3
4,C1-C2-C4-C5 123°; C4-C5-O6-C7 108°; C5-O6-C7-C8 162°; O6-C7-C8-S9 71°; N16-C17-N18-C19 -10°; C7 on C8 axial,12.4

CC(=O)c1c(P(C)C)ccn1B(O)OCCc1ccncc1

conformer,shape,relative energy (kJ/mol)
1,C1-C2-C4-C5 -6°; C4-C5-P6-C7 -83°; C10-N11-B12-O13 -173°; N11-B12-O13-H34 -5°; N11-B12-O14-C15 -174°; hydrogen bond O13-H···O3 1.58 Å,0.0
2,C1-C2-C4-C5 145°; C4-C5-P6-C7 -179°; C10-N11-B12-O13 140°; N11-B12-O13-H34 -5°; N11-B12-O14-C15 174°,39.8
3,C1-C2-C4-C5 163°; C4-C5-P6-C7 -171°; C10-N11-B12-O13 -61°; N11-B12-O13-H34 -9°; N11-B12-O14-C15 -15°,39.9
4,C1-C2-C4-C5 152°; C4-C5-P6-C7 -179°; C10-N11-B12-O13 128°; N11-B12-O13-H34 177°; N11-B12-O14-C15 -16°,48.2

CC(=O)c1c(S(C)(=O)=O)cn(B(O)O)c1Cc1ccccn1

conformer,shape,relative energy (kJ/mol)
1,C1-C2-C4-C5 134°; C4-C5-S6-C7 80°; C10-N11-B12-O13 159°; N11-B12-O13-H30 -17°; N11-B12-O14-H31 176°; hydrogen bond O13-H···N22 1.73 Å,0.0
2,C1-C2-C4-C5 108°; C4-C5-S6-C7 78°; C10-N11-B12-O13 149°; N11-B12-O13-H30 -12°; N11-B12-O14-H31 -11°; hydrogen bond O13-H···N22 1.75 Å,10.1
3,C1-C2-C4-C5 37°; C4-C5-S6-C7 61°; C10-N11-B12-O13 158°; N11-B12-O13-H30 176°; N11-B12-O14-H31 -9°,35.7

CC(=O)c1c(S)c(/C=C/c2ccon2)cc(Br)c1NN

conformer,shape,relative energy (kJ/mol)
1,C1-C2-C4-C5 -112°; C4-C5-S6-H24 -32°; C5-C7-C8-C9 152°; C8-C9-C10-C11 1°; C16-C18-N19-N20 -137°,0.0
2,C1-C2-C4-C5 -113°; C4-C5-S6-H24 144°; C5-C7-C8-C9 147°; C8-C9-C10-C11 -2°; C16-C18-N19-N20 -136°,4.1
3,C1-C2-C4-C5 112°; C4-C5-S6-H24 31°; C5-C7-C8-C9 -149°; C8-C9-C10-C11 -170°; C16-C18-N19-N20 136°,7.4
4,C1-C2-C4-C5 110°; C4-C5-S6-H24 26°; C5-C7-C8-C9 -39°; C8-C9-C10-C11 -4°; C16-C18-N19-N20 136°,11.8
5,C1-C2-C4-C5 114°; C4-C5-S6-H24 22°; C5-C7-C8-C9 25°; C8-C9-C10-C11 -173°; C16-C18-N19-N20 148°,15.9